# Vibrations of CC(C)COC(=O)[C@@H](N)F, C6H12FNO2, calculated (gas phase, harmonic)

Harmonic vibrations (cm^-1): 28, 48, 70, 105, 169, 220, 234, 255, 262, 309, 323, 386, 412, 430, 471, 558, 715, 781, 793, 848, 917, 931, 936, 962, 968, 993, 1032, 1145, 1168, 1197, 1215, 1256, 1286, 1299, 1336, 1371, 1381, 1410, 1418, 1431, 1486, 1496, 1499, 1512, 1514, 1522, 1650, 1810, 3032, 3033, 3039, 3054, 3104, 3106, 3113, 3120, 3130, 3132, 3540, 3647
Zero-point energy: 116.7 kcal/mol
Entropy at 298.15 K (vibrations below 60 cm^-1 counted as 60): 443.6 J/(mol K)
Rotational constants (GHz): 2.987, 0.594, 0.533